Conformers, calculated (gas phase, atoms numbered as in the SMILES, hydrogens last, ±0.1 kcal/mol)

CS(=O)(=O)[C@@H]1CC[C@@H]2C[C@H](S(C)(=O)=O)[C@@](O)(Cl)C[C@H]2C1:

| conformer | shape | relative energy (kcal/mol) |
| --- | --- | --- |
| 1 | C1-S2-C5-C6 -169°; C9-C10-S11-C12 154°; C10-C15-O16-H36 45°; S2 on C5 axial; C9 on C8 equatorial; C18 on C19 equatorial; C7 on C8 equatorial; S11 on C10 equatorial; O16 on C15 axial; Cl17 on C15 equatorial; C20 on C19 equatorial; hydrogen bond O16-H···O14 1.83 Å | 0.00 |
| 2 | C1-S2-C5-C6 -179°; C9-C10-S11-C12 154°; C10-C15-O16-H36 47°; hydrogen bond O16-H···O13 1.84 Å | 4.22 |
| 3 | C1-S2-C5-C6 -66°; C9-C10-S11-C12 156°; C10-C15-O16-H36 47°; hydrogen bond O16-H···O13 1.85 Å | 4.47 |
| 4 | C1-S2-C5-C6 58°; C9-C10-S11-C12 156°; C10-C15-O16-H36 47°; hydrogen bond O16-H···O13 1.85 Å | 4.63 |
| 5 | C1-S2-C5-C6 -59°; C9-C10-S11-C12 154°; C10-C15-O16-H36 46°; hydrogen bond O16-H···O13 1.84 Å | 5.12 |

COC(=O)C1COCOC1:

| conformer | shape | relative energy (kcal/mol) |
| --- | --- | --- |
| 1 | C1-O2-C3-O4 0°; O2-C3-C5-C6 -166°; C3 on C5 equatorial | 0.00 |
| 2 | C1-O2-C3-O4 -2°; O2-C3-C5-C6 -159°; C3 on C5 axial | 0.79 |
| 3 | C1-O2-C3-O4 0°; O2-C3-C5-C6 61°; C3 on C5 equatorial | 1.02 |
| 4 | C1-O2-C3-O4 0°; O2-C3-C5-C6 166° | 4.77 |
| 5 | C1-O2-C3-O4 0°; O2-C3-C5-C6 -178° | 4.94 |

Cc1cnncc1S[C@@H]1C[C@@H]2c3ocnc3N[C@@H]2CCN1:

| conformer | shape | relative energy (kcal/mol) |
| --- | --- | --- |
| 1 | C6-C7-S8-C9 36°; C7-S8-C9-C10 178° | 0.00 |
| 2 | C6-C7-S8-C9 -105°; C7-S8-C9-C10 -173° | 1.00 |
| 3 | C6-C7-S8-C9 -60°; C7-S8-C9-C10 -56° | 2.99 |
| 4 | C6-C7-S8-C9 -1°; C7-S8-C9-C10 -78° | 2.99 |

Cc1cnncc1S[C@@H]1C[C@@H]2c3ocnc3N[C@H]2CCN1:

| conformer | shape | relative energy (kcal/mol) |
| --- | --- | --- |
| 1 | C6-C7-S8-C9 67°; C7-S8-C9-C10 -173° | 0.00 |
| 2 | C6-C7-S8-C9 7°; C7-S8-C9-C10 -167° | 0.76 |
| 3 | C6-C7-S8-C9 28°; C7-S8-C9-C10 57° | 1.17 |
| 4 | C6-C7-S8-C9 -2°; C7-S8-C9-C10 -164° | 1.61 |

Cc1cnncc1S[C@@H]1C[C@H]2c3ocnc3N[C@@H]2CCN1:

| conformer | shape | relative energy (kcal/mol) |
| --- | --- | --- |
| 1 | C6-C7-S8-C9 37°; C7-S8-C9-C10 173° | 0.00 |
| 2 | C6-C7-S8-C9 41°; C7-S8-C9-C10 172° | 0.01 |
| 3 | C6-C7-S8-C9 3°; C7-S8-C9-C10 -165° | 0.76 |

Cc1cnncc1S[C@@H]1C[C@H]2c3ocnc3N[C@H]2CCN1:

| conformer | shape | relative energy (kcal/mol) |
| --- | --- | --- |
| 1 | C6-C7-S8-C9 -91°; C7-S8-C9-C10 -166° | 0.00 |
| 2 | C6-C7-S8-C9 -3°; C7-S8-C9-C10 -161° | 1.35 |
| 3 | C6-C7-S8-C9 2°; C7-S8-C9-C10 -79° | 2.68 |
| 4 | C6-C7-S8-C9 4°; C7-S8-C9-C10 -171° | 2.78 |